Deprotonation enthalpy by substituent, computed (isolated molecules, 298.15 K, machine-learned potential, ±2 kJ/mol)

substituent      molecule                             product                                 deprotonation enthalpy (kJ/mol)
nitro            NC(C(=O)NC[N+](=O)[O-])[N+](=O)[O-]  N[C-](C(=O)NC[N+](=O)[O-])[N+](=O)[O-]  1347
trifluoromethyl  NC(C(=O)NCC(F)(F)F)[N+](=O)[O-]      N[C-](C(=O)NCC(F)(F)F)[N+](=O)[O-]      1367
acetamido        CC(=O)NCNC(=O)C(N)[N+](=O)[O-]       CC(=O)NCNC(=O)[C-](N)[N+](=O)[O-]       1372
methylthio       CSCNC(=O)C(N)[N+](=O)[O-]            CSCNC(=O)[C-](N)[N+](=O)[O-]            1375
methoxy          COCNC(=O)C(N)[N+](=O)[O-]            COCNC(=O)[C-](N)[N+](=O)[O-]            1377
aminomethyl      NCCNC(=O)C(N)[N+](=O)[O-]            NCCNC(=O)[C-](N)[N+](=O)[O-]            1385
ethynyl          C#CCNC(=O)C(N)[N+](=O)[O-]           C#CCNC(=O)[C-](N)[N+](=O)[O-]           1386
phenyl           NC(C(=O)NCc1ccccc1)[N+](=O)[O-]      N[C-](C(=O)NCc1ccccc1)[N+](=O)[O-]      1387
vinyl            C=CCNC(=O)C(N)[N+](=O)[O-]           C=CCNC(=O)[C-](N)[N+](=O)[O-]           1391
hydroxymethyl    NC(C(=O)NCCO)[N+](=O)[O-]            N[C-](C(=O)NCCO)[N+](=O)[O-]            1392
ethyl            CCCNC(=O)C(N)[N+](=O)[O-]            CCCNC(=O)[C-](N)[N+](=O)[O-]            1393
methyl           CCNC(=O)C(N)[N+](=O)[O-]             CCNC(=O)[C-](N)[N+](=O)[O-]             1394